Electron affinities of radicals, computed (isolated molecules, 298.15 K, ±0.5 kcal/mol):

radical	anion	electron affinity (kcal/mol)
CCC[S]	CCC[S-]	45.7
NC(=O)[C](Cl)CO	NC(=O)[C-](Cl)CO	46.7
OB(O)[N]CC1CC1	OB(O)[N-]CC1CC1	48.7
C#CCCC([O])CF	C#CCCC([O-])CF	57.8
[O]B(O)NCC1CC1	[O-]B(O)NCC1CC1	67.9
COC[CH]C(=O)Br	COC[CH-]C(=O)Br	68.6
C#CCC(=O)[N]CF	C#CCC(=O)[N-]CF	75.2
[C]#CCCC(O)CF	[C-]#CCCC(O)CF	78.6
[NH]C(=O)C(Cl)CO	[NH-]C(=O)C(Cl)CO	82.6
[C]#CCC(=O)NCF	[C-]#CCC(=O)NCF	84.0